Computed reaction thermochemistry (gas phase, 298.15 K, machine-learned potential, ±0.8 kcal/mol)

| reaction | ΔH (kcal/mol) | Gibbs energy of reaction (kcal/mol) |
| --- | --- | --- |
| NC(=O)CC(=O)Nc1cccc(Cl)c1 + C (methane) ⇌ CCC(=O)Nc1cccc(Cl)c1 + NC=O (formamide) | 10.9 | 7.8 |
| NC(=O)CC(=O)Nc1cccc(Cl)c1 + ClCl (chlorine) ⇌ NC(=O)CC(=O)Nc1cc(Cl)cc(Cl)c1 + Cl (hydrogen chloride) | -28.7 | -28.1 |
| CC1CCN(Cc2ccccc2)CC1 + C (methane) ⇌ CC1CCN(C)CC1 + Cc1ccccc1 (toluene) | 4.3 | 1.3 |
| CC1CCN(Cc2ccccc2)CC1 + O[N+](=O)[O-] (nitric acid) ⇌ CC1CCN(Cc2cccc([N+](=O)[O-])c2)CC1 + O (water) | -31.1 | -29.4 |
| N#Cc1cc(C2CC2)n[nH]1 + [H][H] (hydrogen) ⇌ CC(C)c1cc(C#N)[nH]n1 | -36.9 | -29.1 |
| N#Cc1cc(C2CC2)n[nH]1 + C (methane) ⇌ C#N (hydrogen cyanide) + Cc1cc(C2CC2)n[nH]1 | 6.0 | 4.9 |
| C#CCC1OC1CC + [H][H] (hydrogen) ⇌ C=CCC1OC1CC | -40.4 | -31.6 |
| C#CCC1OC1CC + O (water) ⇌ C#CCC(O)C(O)CC | -22.8 | -11.7 |
| OCc1nc(S)co1 + ClCl (chlorine) ⇌ OC(Cl)c1nc(S)co1 + Cl (hydrogen chloride) | -30.8 | -29.7 |
| CC(C)(C)c1cccc2ccc(Br)cc12 + C (methane) ⇌ CC (ethane) + CC(C)c1cccc2ccc(Br)cc12 | -0.1 | -1.6 |
| CC(C)(C)c1cccc2ccc(Br)cc12 + ClCl (chlorine) ⇌ CC(C)(C)c1cccc2cc(Cl)c(Br)cc12 + Cl (hydrogen chloride) | -27.2 | -26.4 |